# Bond dissociation enthalpy by substituent (computed, gas phase, 298.15 K, ±2 kJ/mol)

substituent,molecule,product,bond dissociation enthalpy (kJ/mol)
carbamoyl,COOC(C)CCC(N)=O,[CH2]C(CCC(N)=O)OOC + [H],429.7
mercapto,COOC(C)CCS,[CH2]C(CCS)OOC + [H],429.9
amino,COOC(C)CCN,[CH2]C(CCN)OOC + [H],430.8
H,CCC(C)OOC,[CH2]C(CC)OOC + [H],431.0
ethynyl,C#CCCC(C)OOC,C#CCCC([CH2])OOC + [H],431.3
methyl,CCCC(C)OOC,[CH2]C(CCC)OOC + [H],431.5
acetoxy,COOC(C)CCOC(C)=O,[CH2]C(CCOC(C)=O)OOC + [H],431.7
chloro,COOC(C)CCCl,[CH2]C(CCCl)OOC + [H],431.7